Relaxed molecules: calculated positions (Å); atoms in the order of the SMILES, hydrogens last

atom x y z
O1 -0.580 3.305 -1.828
N2 -0.873 2.497 -0.967
O3 -1.358 2.740 0.125
N4 -0.685 1.163 -1.298
C5 -0.545 0.242 -0.191
C6 -0.381 -1.193 -0.702
C7 0.350 -1.940 0.436
C8 0.685 -0.874 1.497
C9 0.648 0.444 0.746
Cl10 2.145 0.658 -0.226
H11 0.050 1.128 -1.992
H12 -1.442 0.327 0.420
H13 -1.343 -1.629 -0.957
H14 0.228 -1.188 -1.606
H15 -0.263 -2.733 0.858
H16 1.260 -2.400 0.058
H17 -0.094 -0.837 2.261
H18 1.635 -1.039 1.996
H19 0.565 1.326 1.372

Bonds of each atom but hydrogen, with their lengths:
O1: N2 1.217
N2: O1 1.217, O3 1.219, N4 1.387
O3: N2 1.219
N4: N2 1.387, C5 1.447, H11 1.011
C5: N4 1.447, C6 1.532, C9 1.530, H12 1.089
C6: C5 1.532, C7 1.545, H13 1.087, H14 1.090
C7: C6 1.545, C8 1.541, H15 1.088, H16 1.087
C8: C7 1.541, C9 1.517, H17 1.092, H18 1.086
C9: C5 1.530, C8 1.517, Cl10 1.798, H19 1.085
Cl10: C9 1.798

Double bond: O1=N2

SMILES: O=[N+]([O-])N[C@H]1CCC[C@H]1Cl

atom x y z
C1 -1.116 -1.420 -2.217
C2 -1.473 0.043 -2.087
O3 -1.902 0.489 -3.359
C4 -0.301 0.900 -1.619
O5 -0.797 2.237 -1.643
C6 0.186 0.506 -0.249
C7 1.355 -0.233 -0.097
C8 1.777 -0.640 1.162
C9 1.023 -0.304 2.279
C10 1.493 -0.696 3.647
F11 2.264 -1.788 3.619
F12 0.471 -0.950 4.471
F13 2.218 0.278 4.220
C14 -0.144 0.442 2.143
C15 -0.560 0.844 0.882
H16 -0.855 -1.847 -1.251
H17 -1.968 -1.962 -2.622
H18 -0.277 -1.544 -2.900
H19 -2.279 0.167 -1.353
H20 -1.990 1.445 -3.301
H21 0.509 0.786 -2.347
H22 -0.071 2.839 -1.470
H23 1.938 -0.497 -0.970
H24 2.683 -1.218 1.275
H25 -0.727 0.695 3.017
H26 -1.461 1.429 0.767

Bonds of each atom but hydrogen, with their lengths:
C1: C2 1.512, H16 1.088, H17 1.088, H18 1.089
C2: C1 1.512, O3 1.415, C4 1.525, H19 1.097
O3: C2 1.415, H20 0.962
C4: C2 1.525, O5 1.426, C6 1.506, H21 1.095
O5: C4 1.426, H22 0.959
C6: C4 1.506, C7 1.391, C15 1.396
C7: C6 1.391, C8 1.389, H23 1.082
C8: C7 1.389, C9 1.389, H24 1.081
C9: C8 1.389, C10 1.499, C14 1.392
C10: C9 1.499, F11 1.337, F12 1.337, F13 1.343
F11: C10 1.337
F12: C10 1.337
F13: C10 1.343
C14: C9 1.392, C15 1.387, H25 1.081
C15: C6 1.396, C14 1.387, H26 1.080

Aromatic bonds: C6:C7, C6:C15, C7:C8, C8:C9, C9:C14, C14:C15

C2 [C@H]: H19, O3, C4 anticlockwise seen from C1
C4 [C@@H]: H21, O5, C6 clockwise seen from C2

SMILES: C[C@H](O)[C@@H](O)c1ccc(C(F)(F)F)cc1

atom x y z
C1 -1.345 1.575 2.014
C2 -1.949 0.757 1.154
C3 -1.424 -0.581 0.738
C4 -1.246 -0.702 -0.778
C5 -0.323 0.350 -1.384
C6 1.054 0.385 -0.766
O7 1.627 -0.931 -0.915
C8 2.832 -1.090 -0.366
F9 3.750 -0.263 -0.883
F10 3.230 -2.332 -0.576
F11 2.830 -0.871 0.957
H12 -0.410 1.302 2.486
H13 -1.771 2.534 2.276
H14 -2.887 1.067 0.701
H15 -2.121 -1.359 1.059
H16 -0.481 -0.781 1.249
H17 -2.222 -0.621 -1.261
H18 -0.863 -1.696 -1.010
H19 -0.226 0.176 -2.457
H20 -0.752 1.345 -1.255
H21 1.008 0.633 0.293
H22 1.693 1.106 -1.273

Bonds of each atom but hydrogen, with their lengths:
C1: C2 1.332, H12 1.082, H13 1.082
C2: C1 1.332, C3 1.496, H14 1.087
C3: C2 1.496, C4 1.531, H15 1.093, H16 1.091
C4: C3 1.531, C5 1.525, H17 1.092, H18 1.090
C5: C4 1.525, C6 1.510, H19 1.091, H20 1.091
C6: C5 1.510, O7 1.443, H21 1.089, H22 1.089
O7: C6 1.443, C8 1.334
C8: O7 1.334, F9 1.339, F10 1.321, F11 1.341
F9: C8 1.339
F10: C8 1.321
F11: C8 1.341

Double bond: C1=C2

SMILES: C=CCCCCOC(F)(F)F

atom x y z
C1 1.203 2.613 -0.532
C2 1.041 1.417 0.036
C3 0.784 1.235 1.501
C4 1.127 0.159 -0.786
N5 -0.120 -0.584 -0.788
C6 -0.301 -1.689 -0.038
O7 0.558 -2.184 0.673
C8 -1.659 -2.371 -0.141
S9 -3.042 -1.422 -0.822
H10 1.158 3.523 0.050
H11 1.390 2.708 -1.593
H12 1.573 0.634 1.953
H13 0.728 2.193 2.012
H14 -0.150 0.696 1.667
H15 1.879 -0.512 -0.369
H16 1.401 0.398 -1.812
H17 -0.919 -0.217 -1.279
H18 -1.907 -2.757 0.844
H19 -1.541 -3.229 -0.803
H20 -3.207 -0.610 0.228

Bonds of each atom but hydrogen, with their lengths:
C1: C2 1.334, H10 1.081, H11 1.082
C2: C1 1.334, C3 1.498, C4 1.505
C3: C2 1.498, H12 1.090, H13 1.087, H14 1.091
C4: C2 1.505, N5 1.452, H15 1.091, H16 1.089
N5: C4 1.452, C6 1.348, H17 1.007
C6: N5 1.348, O7 1.220, C8 1.523
O7: C6 1.220
C8: C6 1.523, S9 1.810, H18 1.087, H19 1.090
S9: C8 1.810, H20 1.338

Double bonds: C1=C2, C6=O7

SMILES: C=C(C)CNC(=O)CS

atom x y z
O1 -0.902 -1.698 1.269
C2 0.158 -1.164 2.034
C3 0.862 0.011 1.334
C4 -0.128 1.104 1.075
C5 -0.547 1.447 -0.144
C6 -0.017 0.816 -1.399
C7 -1.107 0.014 -2.087
F8 -2.186 0.806 -2.339
F9 -0.661 -0.432 -3.291
C10 1.163 -0.076 -1.144
C11 1.545 -0.436 0.080
H12 -1.539 -0.992 1.126
H13 -0.196 -0.834 3.015
H14 0.864 -1.980 2.185
H15 1.617 0.371 2.042
H16 -0.538 1.614 1.940
H17 -1.287 2.227 -0.265
H18 0.253 1.601 -2.113
H19 -1.437 -0.846 -1.506
H20 1.691 -0.448 -2.011
H21 2.389 -1.106 0.197

Bonds of each atom but hydrogen, with their lengths:
O1: C2 1.412, H12 0.962
C2: O1 1.412, C3 1.538, H13 1.094, H14 1.090
C3: C2 1.538, C4 1.497, C11 1.496, H15 1.096
C4: C3 1.497, C5 1.334, H16 1.085
C5: C4 1.334, C6 1.501, H17 1.082
C6: C5 1.501, C7 1.518, C10 1.501, H18 1.095
C7: C6 1.518, F8 1.362, F9 1.359, H19 1.089
F8: C7 1.362
F9: C7 1.359
C10: C6 1.501, C11 1.332, H20 1.081
C11: C3 1.496, C10 1.332, H21 1.084

Double bonds: C4=C5, C10=C11

C6 [C@H]: H18, C7, C10 anticlockwise seen from C5

SMILES: OC[C@@H]1C=C[C@H](C(F)F)C=C1

atom x y z
N1 -1.711 0.301 1.385
C2 -0.598 -0.153 0.706
C3 -0.005 0.449 -0.340
Si4 1.538 -0.219 -1.078
H5 -2.253 -0.395 1.865
H6 -2.272 0.985 0.909
H7 -0.171 -1.055 1.131
H8 -0.464 1.352 -0.734
H9 2.675 0.720 -0.955
H10 1.882 -1.471 -0.371
H11 1.380 -0.513 -2.518

Bonds of each atom but hydrogen, with their lengths:
N1: C2 1.381, H5 1.004, H6 1.005
C2: N1 1.381, C3 1.345, H7 1.085
C3: C2 1.345, Si4 1.836, H8 1.087
Si4: C3 1.836, H9 1.480, H10 1.478, H11 1.478

Double bond: C2=C3

C2=C3 E: N1 and Si4 on opposite sides

SMILES: N/C=C/[SiH3]

atom x y z
C1 -0.076 -2.892 1.467
O2 0.720 -1.917 0.810
C3 -0.017 -0.886 0.195
O4 -0.997 -1.358 -0.659
C5 1.015 -0.103 -0.594
O6 0.412 1.131 -0.983
C7 0.427 1.433 -2.304
C8 -0.343 2.694 -2.554
O9 0.987 0.775 -3.136
C10 -0.686 -0.028 1.293
C11 0.206 0.690 2.257
O12 -1.896 0.001 1.355
H13 0.618 -3.613 1.886
H14 -0.744 -3.387 0.765
H15 -0.665 -2.450 2.275
H16 -1.844 -1.132 -0.247
H17 1.305 -0.679 -1.468
H18 1.886 0.111 0.020
H19 -0.289 2.945 -3.607
H20 -1.378 2.550 -2.254
H21 0.068 3.501 -1.951
H22 0.681 1.522 1.739
H23 0.992 0.023 2.608
H24 -0.380 1.068 3.089

Bonds of each atom but hydrogen, with their lengths:
C1: O2 1.420, H13 1.085, H14 1.088, H15 1.093
O2: C1 1.420, C3 1.409
C3: O2 1.409, O4 1.383, C5 1.517, C10 1.546
O4: C3 1.383, H16 0.969
C5: C3 1.517, O6 1.427, H17 1.086, H18 1.087
O6: C5 1.427, C7 1.355
C7: O6 1.355, C8 1.499, O9 1.199
C8: C7 1.499, H19 1.084, H20 1.087, H21 1.088
O9: C7 1.199
C10: C3 1.546, C11 1.497, O12 1.212
C11: C10 1.497, H22 1.089, H23 1.089, H24 1.086
O12: C10 1.212

Double bonds: C7=O9, C10=O12

SMILES: CO[C@](O)(COC(C)=O)C(C)=O

atom x y z
C1 0.911 0.335 -3.720
C2 0.992 -0.318 -2.562
C3 -0.173 -0.590 -1.663
C4 -0.034 0.079 -0.296
C5 -1.160 -0.330 0.646
C6 -1.103 0.330 2.022
C7 0.201 0.095 2.754
O8 0.427 -1.310 2.806
N9 -0.153 1.542 -0.513
O10 0.807 2.174 -0.140
H11 1.785 0.511 -4.329
H12 -0.036 0.713 -4.085
H13 1.958 -0.673 -2.219
H14 -1.098 -0.248 -2.132
H15 -0.269 -1.664 -1.489
H16 0.948 -0.127 0.138
H17 -2.114 -0.094 0.170
H18 -1.110 -1.413 0.762
H19 -1.255 1.408 1.934
H20 -1.921 -0.061 2.627
H21 0.131 0.512 3.762
H22 1.025 0.596 2.240
H23 1.241 -1.468 3.287

Bonds of each atom but hydrogen, with their lengths:
C1: C2 1.332, H11 1.080, H12 1.083
C2: C1 1.332, C3 1.496, H13 1.085
C3: C2 1.496, C4 1.528, H14 1.092, H15 1.092
C4: C3 1.528, C5 1.524, N9 1.484, H16 1.093
C5: C4 1.524, C6 1.527, H17 1.092, H18 1.090
C6: C5 1.527, C7 1.514, H19 1.092, H20 1.090
C7: C6 1.514, O8 1.424, H21 1.093, H22 1.093
O8: C7 1.424, H23 0.959
N9: C4 1.484, O10 1.208
O10: N9 1.208

Double bonds: C1=C2, N9=O10

C4 [C@H]: H16, C5, N9 anticlockwise seen from C3

SMILES: C=CC[C@H](CCCO)N=O